## Calculated enthalpies of isomers (gas phase, 298.15 K)

### C17H29N3O3S (±0.3 kcal/mol)

| isomer | enthalpy above the lowest of these (kcal/mol) |
| --- | --- |
| C=C[C@@]12CCS[C@@H](NC(=O)N[C@@H]3CCOC3)[C@@H]1[C@@H](NC)[C@@H]2OCC | 0.0 |
| C=C[C@@]12CCS[C@@H](NC(=O)N[C@@H]3CCOC3)[C@@H]1[C@H](NC)[C@@H]2OCC | 1.7 |
| C=C[C@@]12CCS[C@@H](NC(=O)N[C@H]3CCOC3)[C@@H]1[C@H](NC)[C@H]2OCC | 2.9 |
| C=C[C@@]12CCS[C@@H](NC(=O)N[C@@H]3CCOC3)[C@H]1[C@@H](NC)[C@H]2OCC | 6.1 |

### C7H13ClO2 (±0.5 kcal/mol)

| isomer | enthalpy above the lowest of these (kcal/mol) |
| --- | --- |
| CC[C@@H](C)OC(=O)CCCl | 0.0 |
| CCCC(=O)O[C@@H](C)CCl | 0.7 |
| CC(C)(C)COC(=O)CCl | 4.5 |

### C8H7NO2 (±0.2 kcal/mol)

| isomer | enthalpy above the lowest of these (kcal/mol) |
| --- | --- |
| N#C[C@@H](O)/C=C/c1ccco1 | 0.0 |
| N#C[C@@H](O)/C=C\c1ccco1 | 2.4 |

### C7H14OSi (±0.4 kcal/mol)

| isomer | enthalpy above the lowest of these (kcal/mol) |
| --- | --- |
| C=CC(=O)C[Si](C)(C)C | 0.0 |
| CC(=O)/C=C/[Si](C)(C)C | 0.2 |
| C[Si](C)(C)C/C=C/C=O | 2.8 |
| C=C[C@@H](C=O)[Si](C)(C)C | 6.5 |
| C[Si](C)(C)/C=C/CC=O | 8.8 |
| C[Si](C)(C)/C=C/C=C\O | 12.3 |
| CC(C)/C=C/C(=O)C[SiH3] | 27.3 |
| CC(C)/C=C/[C@@H]([SiH3])C=O | 35.4 |